Vibrations, calculated (isolated molecules, harmonic)

NC(=O)[C@H]1C[C@@H](C2CC2)OC1=O, C8H11NO3:

Vibrational wavenumbers, cm⁻¹: 51, 55, 67, 108, 177, 222, 260, 297, 355, 406, 435, 457, 488, 590, 604, 631, 656, 697, 741, 782, 838, 842, 870, 929, 943, 984, 993, 1038, 1057, 1071, 1081, 1114, 1134, 1146, 1186, 1202, 1219, 1226, 1233, 1254, 1298, 1322, 1354, 1367, 1395, 1463, 1477, 1502, 1523, 1631, 1768, 1819, 3030, 3041, 3080, 3148, 3149, 3154, 3170, 3237, 3249, 3539, 3698
Zero-point energy: 118.4 kcal/mol
Entropy at 298.15 K (vibrations below 60 cm^-1 counted as 60): 438.0 J/(mol K)
Rotational constants (GHz): 2.020, 0.549, 0.451

NC(=O)[C@H]1C[C@@H](C=O)C(=O)O1, C6H7NO4:

Vibrational wavenumbers, cm⁻¹: 41, 59, 86, 103, 178, 224, 296, 312, 334, 402, 470, 534, 572, 619, 648, 686, 714, 748, 818, 872, 939, 980, 1010, 1066, 1088, 1114, 1128, 1182, 1213, 1242, 1294, 1341, 1348, 1371, 1410, 1425, 1506, 1619, 1776, 1782, 1850, 2990, 3042, 3081, 3090, 3163, 3605, 3744
Zero-point energy: 84.5 kcal/mol
Entropy at 298.15 K (vibrations below 60 cm^-1 counted as 60): 424.0 J/(mol K)
Rotational constants (GHz): 1.841, 0.782, 0.627

NC(=O)[C@H]1C[C@H](Cc2ccccc2)OC1=O, C12H13NO3:

Vibrational wavenumbers, cm⁻¹: 40, 45, 59, 75, 109, 132, 194, 245, 270, 307, 370, 402, 416, 443, 456, 492, 502, 575, 594, 610, 626, 629, 679, 715, 724, 752, 766, 833, 840, 866, 879, 923, 936, 976, 993, 1009, 1017, 1020, 1047, 1050, 1072, 1092, 1110, 1145, 1174, 1196, 1201, 1209, 1220, 1236, 1255, 1294, 1322, 1335, 1343, 1365, 1386, 1393, 1405, 1481, 1488, 1504, 1533, 1630, 1633, 1654, 1769, 1816, 3047, 3051, 3088, 3099, 3101, 3143, 3169, 3181, 3190, 3199, 3210, 3543, 3698
Zero-point energy: 148.1 kcal/mol
Entropy at 298.15 K (vibrations below 60 cm^-1 counted as 60): 487.6 J/(mol K)
Rotational constants (GHz): 0.789, 0.423, 0.393

NC(=O)[C@H]1C[C@@H](Cc2ccccc2)OC1=O, C12H13NO3:

Vibrational wavenumbers, cm⁻¹: 40, 43, 64, 67, 96, 116, 206, 222, 285, 310, 353, 399, 410, 414, 439, 483, 510, 569, 582, 594, 628, 666, 678, 715, 736, 755, 768, 815, 846, 867, 868, 931, 939, 962, 995, 1010, 1017, 1021, 1051, 1052, 1075, 1107, 1109, 1138, 1169, 1177, 1202, 1217, 1229, 1235, 1274, 1285, 1320, 1338, 1347, 1367, 1380, 1389, 1405, 1489, 1491, 1498, 1535, 1633, 1635, 1655, 1767, 1817, 3051, 3084, 3095, 3098, 3113, 3151, 3164, 3176, 3186, 3196, 3207, 3561, 3709
Zero-point energy: 148.1 kcal/mol
Entropy at 298.15 K (vibrations below 60 cm^-1 counted as 60): 492.1 J/(mol K)
Rotational constants (GHz): 1.156, 0.320, 0.270